Calculated enthalpies of isomers (isolated molecules, 298.15 K)

**C13H18NOP (±0.03 eV)**

isomer: relative enthalpy (eV)
CP(C)[C@H]1CC[C@@H](c2ccc(N)cc2)C1=O: 0.000
C=C[C@H](N/C=C\Oc1ccccc1)P(C)C: 2.057
C=C[C@H](OC/C=C/c1ccncc1)P(C)C: 2.079

**C7H13NS (±0.018 eV)**

C1CC[C@H]2NSC[C@@H]2C1: 0.000
C=C[C@]1(SC)CCNC1: 0.803

**C10H14O2 (±0.01 eV)**

CC(=O)C/C=C/C=C/CC(C)=O: 0.000
CC(=O)C/C=C\C=C\CC(C)=O: 0.046
CC(=O)C/C=C\C=C/CC(C)=O: 0.099

**C8H10BFO3 (±0.02 eV)**

OB(O)C[C@H](O)c1ccc(F)cc1: 0.000
OB(O)[C@H](F)COc1ccccc1: 0.540
OB(O)COCc1ccc(F)cc1: 0.618

**C13H17NO3 (±0.03 eV)**

CC(=O)N[C@H](CCc1ccccc1)OC(C)=O: 0.000
COc1ccc([C@H]2C(=O)OC[C@@H]2N(C)C)cc1: 1.814
C=C[C@H](OC(=O)CN(C)C)Oc1ccccc1: 2.364
C=C[C@H](OC(=O)COc1ccccc1)N(C)C: 2.376
O=[N+]([O-])[C@H]1CC[C@@H](c2ccccc2)[C@H](CO)C1: 3.377
O=[N+]([O-])c1ccc([C@@H]2CC[C@@H](CO)CC2)cc1: 3.499

**C7H9NO (±0.008 eV)**

N#CC/C(O)=C/C1CC1: 0.000
N#CC/C(O)=C\C1CC1: 0.138